# Calculated heats of reaction (gas phase, 298.15 K, from a machine-learned potential, ±0.6 kcal/mol)

reaction: type, ΔH (kcal/mol)
- C=COC(C=C)C1CC1 + methane (C) = C=CCOC=C + methylcyclopropane (CC1CC1): exchange of groups with methane, 5.7
- C=COC(C=C)C1CC1 + water (O) = C=COC(C(C)O)C1CC1: addition of water to the C=C bond, -13.8
- C=COC(C=C)CC + bromine (BrBr) = C=COC(CC)C(Br)CBr: addition of bromine to the C=C bond, -28.6
- C=COC(C=C)CC + water (O) = C=COC(CC)CCO: addition of water to the C=C bond, -9.3